Computed bond lengths and angles (isolated molecules, atoms numbered as in the SMILES, hydrogens last)

C=C[C@@H]1C=COC1

bond	length (Å)
C1=C2	1.332
C2-C3	1.501
C3-C4	1.513
C4=C5	1.331
C5-O6	1.364
O6-C7	1.444
C7-C3	1.541

angle	value (degrees)
C1-C2-C3	124.2
C2-C3-C4	111.6
C2-C3-C7	113.3
C4-C3-C7	99.9
C3-C4-C5	108.5
C4-C5-O6	115.1
C5-O6-C7	105.8
O6-C7-C3	107.0

CN(C)[C@@H]1C=COC1

bond	length (Å)
C1-N2	1.454
N2-C3	1.451
N2-C4	1.465
C4-C5	1.515
C5=C6	1.333
C6-O7	1.362
O7-C8	1.444
C8-C4	1.535

angle	value (degrees)
C1-N2-C3	110.3
C1-N2-C4	113.3
C3-N2-C4	111.4
N2-C4-C5	116.1
N2-C4-C8	112.4
C5-C4-C8	100.1
C4-C5-C6	108.2
C5-C6-O7	115.3
C6-O7-C8	105.8
O7-C8-C4	107.4

Clc1ccc([C@@H]2C=COC2)cc1

bond	length (Å)
Cl1-C2	1.732
C2:C3	1.390
C3:C4	1.388
C4:C5	1.397
C5-C6	1.511
C6-C7	1.513
C7=C8	1.331
C8-O9	1.364
O9-C10	1.443
C5:C11	1.391
C11:C12	1.392
C12:C2	1.386
C10-C6	1.542

angle	value (degrees)
Cl1-C2-C3	119.4
Cl1-C2-C12	119.5
C3-C2-C12	121.1
C2-C3-C4	119.2
C3-C4-C5	121.0
C4-C5-C6	120.4
C4-C5-C11	118.6
C6-C5-C11	121.0
C5-C6-C7	112.1
C5-C6-C10	114.3
C7-C6-C10	99.8
C6-C7-C8	108.6
C7-C8-O9	115.0
C8-O9-C10	105.7

FC(F)(F)c1ccc([C@@H]2C=COC2)cc1

bond	length (Å)
F1-C2	1.338
C2-F3	1.338
C2-F4	1.342
C2-C5	1.498
C5:C6	1.392
C6:C7	1.386
C7:C8	1.397
C8-C9	1.511
C9-C10	1.514
C10=C11	1.331
C11-O12	1.364
O12-C13	1.443
C8:C14	1.391
C14:C15	1.391
C15:C5	1.388
C13-C9	1.542

angle	value (degrees)
F1-C2-F3	107.4
F1-C2-F4	106.7
F1-C2-C5	112.0
F3-C2-F4	106.7
F3-C2-C5	112.1
F4-C2-C5	111.7
C2-C5-C6	119.7
C2-C5-C15	120.0
C6-C5-C15	120.3
C5-C6-C7	119.7
C6-C7-C8	120.7
C7-C8-C9	120.3
C7-C8-C14	118.9
C9-C8-C14	120.8

F[C@@H]1C=COC1

bond	length (Å)
F1-C2	1.402
C2-C3	1.490
C3=C4	1.335
C4-O5	1.356
O5-C6	1.440
C6-C2	1.523

angle	value (degrees)
F1-C2-C3	110.5
F1-C2-C6	110.4
C3-C2-C6	101.6
C2-C3-C4	107.6
C3-C4-O5	115.5
C4-O5-C6	105.8
O5-C6-C2	106.9

Fc1ccc([C@@H]2C=COC2)cc1

bond	length (Å)
F1-C2	1.344
C2:C3	1.384
C3:C4	1.388
C4:C5	1.397
C5-C6	1.511
C6-C7	1.512
C7=C8	1.331
C8-O9	1.364
O9-C10	1.443
C5:C11	1.392
C11:C12	1.392
C12:C2	1.380
C10-C6	1.544

angle	value (degrees)
F1-C2-C3	118.8
F1-C2-C12	119.0
C3-C2-C12	122.2
C2-C3-C4	118.5
C3-C4-C5	121.0
C4-C5-C6	120.5
C4-C5-C11	118.7
C6-C5-C11	120.8
C5-C6-C7	112.9
C5-C6-C10	114.0
C7-C6-C10	99.9
C6-C7-C8	108.7
C7-C8-O9	115.1
C8-O9-C10	105.9